Calculated vibrations (gas phase, harmonic):

CP(C)OCc1nncn1/C=C(\F)c1cncnn1, C10H12FN6OP:

Vibrational wavenumbers, cm⁻¹: 18, 20, 36, 46, 54, 78, 92, 144, 155, 182, 192, 208, 236, 241, 266, 273, 294, 299, 348, 378, 398, 452, 466, 486, 625, 640, 652, 673, 682, 704, 719, 727, 771, 780, 821, 829, 849, 867, 872, 893, 900, 933, 960, 972, 998, 1009, 1037, 1041, 1062, 1087, 1097, 1145, 1185, 1215, 1245, 1283, 1311, 1327, 1337, 1355, 1386, 1399, 1417, 1435, 1455, 1458, 1464, 1468, 1484, 1495, 1536, 1549, 1576, 1607, 1750, 3019, 3033, 3053, 3108, 3110, 3122, 3124, 3139, 3203, 3216, 3235, 3303
Zero-point energy: 599 kJ/mol
Entropy at 298.15 K (vibrations below 60 cm^-1 counted as 60): 583.8 J/(mol K)
Rotational constants (GHz): 0.504, 0.214, 0.165

c1ccc2cocc2c1, C8H6O:

Vibrational wavenumbers, cm⁻¹: 201, 244, 392, 434, 539, 548, 601, 617, 682, 724, 750, 763, 776, 844, 905, 912, 970, 988, 998, 1077, 1155, 1173, 1188, 1240, 1259, 1298, 1402, 1411, 1459, 1508, 1583, 1588, 1689, 3182, 3190, 3201, 3208, 3287, 3291
Zero-point energy: 307 kJ/mol
Entropy at 298.15 K (vibrations below 60 cm^-1 counted as 60): 323.0 J/(mol K)
Rotational constants (GHz): 3.961, 1.616, 1.148

C#CCC[C@@H](C)C(N)=O, C7H11NO:

Vibrational wavenumbers, cm⁻¹: 54, 64, 110, 161, 219, 228, 274, 284, 344, 364, 382, 470, 559, 602, 616, 646, 651, 749, 772, 839, 867, 948, 1000, 1042, 1079, 1108, 1140, 1153, 1209, 1264, 1299, 1334, 1362, 1384, 1412, 1438, 1484, 1489, 1500, 1513, 1632, 1764, 2168, 3044, 3046, 3050, 3056, 3092, 3102, 3120, 3135, 3460, 3582, 3718
Zero-point energy: 445 kJ/mol
Entropy at 298.15 K (vibrations below 60 cm^-1 counted as 60): 413.9 J/(mol K)
Rotational constants (GHz): 2.299, 1.176, 1.003

C#CC[C@@H](/C=C/C=C)OC=C, C10H12O:

Vibrational wavenumbers, cm⁻¹: 36, 56, 90, 103, 135, 157, 164, 202, 243, 298, 333, 381, 400, 436, 518, 554, 616, 644, 658, 676, 709, 836, 857, 899, 926, 938, 958, 973, 990, 1000, 1022, 1032, 1082, 1146, 1175, 1232, 1236, 1279, 1305, 1316, 1325, 1355, 1375, 1380, 1448, 1460, 1483, 1653, 1680, 1712, 2181, 3038, 3056, 3104, 3137, 3148, 3149, 3162, 3184, 3206, 3245, 3280, 3464
Zero-point energy: 495 kJ/mol
Entropy at 298.15 K (vibrations below 60 cm^-1 counted as 60): 459.9 J/(mol K)
Rotational constants (GHz): 1.048, 0.847, 0.511

C#CC[C@@H](/C=C\C=C)OC=C, C10H12O:

Vibrational wavenumbers, cm⁻¹: 38, 51, 88, 117, 127, 160, 187, 233, 247, 323, 339, 402, 416, 452, 505, 621, 646, 655, 659, 676, 710, 804, 837, 869, 929, 937, 962, 980, 985, 995, 1019, 1022, 1061, 1105, 1172, 1228, 1238, 1280, 1304, 1325, 1355, 1364, 1374, 1414, 1450, 1478, 1488, 1646, 1676, 1709, 2179, 3054, 3075, 3104, 3146, 3150, 3174, 3178, 3182, 3207, 3243, 3271, 3462
Zero-point energy: 497 kJ/mol
Entropy at 298.15 K (vibrations below 60 cm^-1 counted as 60): 454.1 J/(mol K)
Rotational constants (GHz): 1.419, 0.713, 0.583

CC[C@@H]1CCc2ccc(OC(F)(F)F)cc2C1, C13H15F3O:

Vibrational wavenumbers, cm⁻¹: 20, 40, 58, 74, 93, 127, 156, 200, 226, 239, 268, 307, 338, 343, 390, 400, 448, 470, 488, 500, 542, 573, 611, 623, 652, 688, 725, 750, 770, 777, 823, 845, 885, 897, 918, 937, 950, 972, 983, 1016, 1032, 1073, 1101, 1129, 1146, 1156, 1169, 1182, 1206, 1214, 1237, 1259, 1263, 1272, 1284, 1305, 1307, 1314, 1329, 1347, 1363, 1380, 1398, 1411, 1420, 1459, 1477, 1485, 1494, 1500, 1509, 1515, 1539, 1633, 1659, 2991, 3006, 3014, 3019, 3023, 3038, 3056, 3065, 3072, 3088, 3112, 3119, 3175, 3193, 3216
Zero-point energy: 681 kJ/mol
Entropy at 298.15 K (vibrations below 60 cm^-1 counted as 60): 520.2 J/(mol K)
Rotational constants (GHz): 1.159, 0.201, 0.182